Bonds broken and formed, calculated (isolated molecules, 298.15 K, bond dissociation enthalpies in kJ/mol, ±1.8 kJ/mol):

C#CC(C)=N + C → CC + C#CC=N: ΔH 37.6 kJ/mol
  broken: C-C in C#CC(C)=N 365.8, C-H in C 438.0
  formed: C-C in CC 376.5, C-H in C#CC=N 389.7